Computed bond strengths (isolated molecules, 298.15 K, from a machine-learned potential, ±2 kJ/mol)

CSC(=O)CP(C)C

bond	radicals formed	bond dissociation enthalpy (kJ/mol)
C-P	[CH2]C(=O)SC + C[P]C	292.1
C-S	[CH3] + CP(C)CC(=O)[S]	304.1
C-P	C[P]CC(=O)SC + [CH3]	312.3
C-S	C[S] + CP(C)C[C]=O	315.2
C-C	CS[C]=O + [CH2]P(C)C	332.8
C-H	CSC(=O)[CH]P(C)C + [H]	375.5
C-H	[CH2]SC(=O)CP(C)C + [H]	399.0
C-H	[CH2]P(C)CC(=O)SC + [H]	411.3

CSC(=O)CS(C)(=O)=O

bond	radicals formed	bond dissociation enthalpy (kJ/mol)
C-S	[CH2]C(=O)SC + C[S](=O)=O	269.9
C-S	CSC(=O)C[S](=O)=O + [CH3]	308.9
C-S	C[S] + CS(=O)(=O)C[C]=O	322.5
C-S	[CH3] + CS(=O)(=O)CC(=O)[S]	330.6
C-C	CS[C]=O + [CH2]S(C)(=O)=O	348.9
C-H	[CH2]SC(=O)CS(C)(=O)=O + [H]	401.7
C-H	CSC(=O)[CH]S(C)(=O)=O + [H]	412.5
C-H	[CH2]S(=O)(=O)CC(=O)SC + [H]	437.8

CSC(=O)Cc1ccc(C(F)(F)F)cc1

bond	radicals formed	bond dissociation enthalpy (kJ/mol)
C-C	CS[C]=O + [CH2]c1ccc(C(F)(F)F)cc1	294.2
C-S	C[S] + O=[C]Cc1ccc(C(F)(F)F)cc1	317.0
C-S	[CH3] + O=C([S])Cc1ccc(C(F)(F)F)cc1	327.7
C-H	CSC(=O)[CH]c1ccc(C(F)(F)F)cc1 + [H]	352.4
C-H	[CH2]SC(=O)Cc1ccc(C(F)(F)F)cc1 + [H]	400.9
C-C	[CH2]C(=O)SC + FC(F)(F)c1cc[c]cc1	409.7
C-C	CSC(=O)Cc1cc[c]cc1 + F[C](F)F	463.4
C-H	CSC(=O)Cc1[c]cc(C(F)(F)F)cc1 + [H]	474.9
C-H	CSC(=O)Cc1c[c]c(C(F)(F)F)cc1 + [H]	477.6
C-F	CSC(=O)Cc1ccc([C](F)F)cc1 + [F]	498.6

CSC(=O)Cc1ccc([N+](=O)[O-])cc1

bond	radicals formed	bond dissociation enthalpy (kJ/mol)
C-C	CS[C]=O + [CH2]c1ccc([N+](=O)[O-])cc1	291.2
C-N	CSC(=O)Cc1cc[c]cc1 + O=[N+][O-]	308.9
C-S	C[S] + O=[C]Cc1ccc([N+](=O)[O-])cc1	317.4
C-S	[CH3] + O=C([S])Cc1ccc([N+](=O)[O-])cc1	328.7
C-H	CSC(=O)[CH]c1ccc([N+](=O)[O-])cc1 + [H]	351.9
C-H	[CH2]SC(=O)Cc1ccc([N+](=O)[O-])cc1 + [H]	401.4
C-C	[CH2]C(=O)SC + O=[N+]([O-])c1cc[c]cc1	410.9
C-H	CSC(=O)Cc1[c]cc([N+](=O)[O-])cc1 + [H]	475.5
C-H	CSC(=O)Cc1c[c]c([N+](=O)[O-])cc1 + [H]	483.5